**Calculated vibrations of CS[C@@H]1CC[C@H](C(C)=O)C1=O, C8H12O2S (isolated molecules, harmonic)**

Frequencies (harmonic, cm-1): 39, 52, 80, 133, 140, 163, 176, 196, 240, 279, 321, 357, 445, 533, 570, 577, 618, 658, 727, 746, 808, 879, 901, 931, 966, 980, 984, 990, 1036, 1072, 1094, 1162, 1176, 1192, 1198, 1237, 1242, 1285, 1320, 1342, 1362, 1362, 1399, 1472, 1478, 1482, 1492, 1497, 1511, 1768, 1781, 3035, 3044, 3048, 3049, 3082, 3102, 3111, 3117, 3134, 3141, 3152, 3167
Zero-point energy: 5.122 eV
Entropy at 298.15 K (vibrations below 60 cm^-1 counted as 60): 454.4 J/(mol K)
Rotational constants (GHz): 1.342, 0.768, 0.685